**Calculated bond dissociation enthalpies (gas phase, 298.15 K, ±0.02 eV)**

CSCOC=CS(C)=O

bond	radicals formed	bond dissociation enthalpy (eV)
C-H	CSCO[C]=CS(C)=O + [H]	4.780
C-H	CSCOC=[C]S(C)=O + [H]	4.640
C-H	[CH2]S(=O)C=COCSC + [H]	4.449
C-O	CSC[O] + [CH]=CS(C)=O	4.264
C-H	[CH2]SCOC=CS(C)=O + [H]	4.128
C-H	CS[CH]OC=CS(C)=O + [H]	4.112
C-S	[CH3] + CS(=O)C=COC[S]	3.222
C-S	C[S] + [CH2]OC=CS(C)=O	3.136
C-S	[CH]=COCSC + C[S]=O	2.856
C-O	[CH2]SC + CS(=O)C=C[O]	2.523
C-S	CSCOC=C[S]=O + [CH3]	2.210

ClCC=COCCl

bond	radicals formed	bond dissociation enthalpy (eV)
C-H	ClCC=[C]OCCl + [H]	4.822
C-H	ClC[C]=COCCl + [H]	4.806
C-C	[CH2]Cl + [CH]=COCCl	4.358
C-O	[CH]=CCCl + [O]CCl	4.295
C-H	Cl[CH]OC=CCCl + [H]	4.222
C-H	Cl[CH]C=COCCl + [H]	3.643
C-Cl	[CH2]OC=CCCl + [Cl]	3.591
C-Cl	[Cl] + [CH2]C=COCCl	2.975
C-O	[O]C=CCCl + [CH2]Cl	2.703

FC=COCBr

bond	radicals formed	bond dissociation enthalpy (eV)
C-F	[F] + [CH]=COCBr	5.212
C-H	F[C]=COCBr + [H]	4.958
C-H	FC=[C]OCBr + [H]	4.858
C-H	FC=CO[CH]Br + [H]	4.213
C-O	[CH]=CF + [O]CBr	4.212
C-Br	[CH2]OC=CF + [Br]	2.960
C-O	[O]C=CF + [CH2]Br	2.565

N#CC=COCB(O)O

bond	radicals formed	bond dissociation enthalpy (eV)
B-O	N#CC=COC[B]O + [OH]	6.605
C-C	[C]#N + [CH]=COCB(O)O	5.903
O-H	N#CC=COCB([O])O + [H]	5.135
C-H	N#CC=[C]OCB(O)O + [H]	4.828
C-H	N#C[C]=COCB(O)O + [H]	4.696
C-B	[CH2]OC=CC#N + O[B]O	4.472
C-O	[CH]=CC#N + [O]CB(O)O	4.457
C-H	N#CC=CO[CH]B(O)O + [H]	3.966
C-O	N#CC=C[O] + [CH2]B(O)O	2.646

N#CCC=COCCF

bond	radicals formed	bond dissociation enthalpy (eV)
C-H	N#CC[C]=COCCF + [H]	4.866
C-F	[CH2]COC=CCC#N + [F]	4.865
C-H	N#CCC=[C]OCCF + [H]	4.711
C-C	[C]#N + [CH2]C=COCCF	4.539
C-O	[CH]=CCC#N + [O]CCF	4.394
C-H	N#CCC=COC[CH]F + [H]	4.349
C-H	N#CCC=CO[CH]CF + [H]	4.158
C-C	[CH2]C#N + [CH]=COCCF	4.107
C-C	[CH2]OC=CCC#N + [CH2]F	3.877
C-H	N#C[CH]C=COCCF + [H]	3.454
C-O	N#CCC=C[O] + [CH2]CF	2.761

N#CCOC=CC(F)F

bond	radicals formed	bond dissociation enthalpy (eV)
C-H	N#CCOC=[C]C(F)F + [H]	4.927
C-C	[C]#N + [CH2]OC=CC(F)F	4.898
C-H	N#CCO[C]=CC(F)F + [H]	4.815
C-F	N#CCOC=C[CH]F + [F]	4.599
C-C	[CH]=COCC#N + F[CH]F	4.565
C-O	N#CC[O] + [CH]=CC(F)F	4.406
C-H	N#CCOC=C[C](F)F + [H]	4.064
C-H	N#C[CH]OC=CC(F)F + [H]	3.914
C-O	[CH2]C#N + [O]C=CC(F)F	2.354

N#CCOC=CC1CO1

bond	radicals formed	bond dissociation enthalpy (eV)
C-C	[C]#N + [CH2]OC=CC1CO1	4.956
C-H	N#CCO[C]=CC1CO1 + [H]	4.828
C-H	N#CCOC=[C]C1CO1 + [H]	4.793
C-C	[CH]=COCC#N + [CH]1CO1	4.714
C-H	N#CCOC=CC1[CH]O1 + [H]	4.500
C-O	N#CC[O] + [CH]=CC1CO1	4.445
C-H	N#CCOC=C[C]1CO1 + [H]	4.143
C-H	N#C[CH]OC=CC1CO1 + [H]	3.896
C-O	[CH2]C#N + [O]C=CC1CO1	2.231

NC(=O)COC=CO

bond	radicals formed	bond dissociation enthalpy (eV)
N-H	[NH]C(=O)COC=CO + [H]	4.914
C-H	NC(=O)CO[C]=CO + [H]	4.859
C-H	NC(=O)COC=[C]O + [H]	4.785
C-O	[CH]=COCC(N)=O + [OH]	4.674
C-N	[NH2] + O=[C]COC=CO	4.378
C-O	NC(=O)C[O] + [CH]=CO	4.260
C-H	NC(=O)[CH]OC=CO + [H]	3.989
C-C	N[C]=O + [CH2]OC=CO	3.663
O-H	NC(=O)COC=C[O] + [H]	3.431
C-O	[CH2]C(N)=O + [O]C=CO	2.098